Computed conformers of C#CC/C=C/c1cccc(Cc2ccccc2)c1 (gas phase, atoms numbered as in the SMILES, hydrogens last, from a machine-learned potential, ±0.1 kcal/mol)

| conformer | shape | relative energy (kcal/mol) |
| --- | --- | --- |
| 1 | C2-C3-C4-C5 0°; C4-C5-C6-C7 164°; C9-C10-C11-C12 -132°; C10-C11-C12-C13 -119° | 0.00 |
| 2 | C2-C3-C4-C5 -124°; C4-C5-C6-C7 -14°; C9-C10-C11-C12 -126°; C10-C11-C12-C13 -124° | 0.64 |
| 3 | C2-C3-C4-C5 -127°; C4-C5-C6-C7 -173°; C9-C10-C11-C12 132°; C10-C11-C12-C13 -62° | 0.66 |
| 4 | C2-C3-C4-C5 -124°; C4-C5-C6-C7 -172°; C9-C10-C11-C12 -122°; C10-C11-C12-C13 -123° | 0.67 |
| 5 | C2-C3-C4-C5 -125°; C4-C5-C6-C7 172°; C9-C10-C11-C12 55°; C10-C11-C12-C13 69° | 0.71 |